## Bonds broken and formed, computed (isolated molecules, 298.15 K, bond dissociation enthalpies in kJ/mol, from a machine-learned potential, ±2 kJ/mol)

CC(C)(C)CN=CCS + S → CC(C)(C)S + CN=CCS; broken C-C in CC(C)(C)CN=CCS 318.6, S-H in S 380.5; formed C-S in CC(C)(C)S 305.4, C-H in CN=CCS 371.1; ΔH 699.1 - 676.5 = 22.6 kJ/mol

CCC(C)C1CC1 + OO → CC(O)C1CC1 + CCO; broken C-C in CCC(C)C1CC1 357.4, O-O in OO 209.5; formed C-O in CC(O)C1CC1 395.6, C-O in CCO 392.7; ΔH 566.9 - 788.3 = -221.4 kJ/mol

O=CC(=O)C(=O)O + C → CC=O + O=CC(=O)O; broken C-C in O=CC(=O)C(=O)O 288.0, C-H in C 438.0; formed C-C in CC=O 353.0, C-H in O=CC(=O)O 381.8; ΔH 726.0 - 734.8 = -8.8 kJ/mol

CC(C)(C)CC(N)O + OO → NC(O)O + CC(C)(C)CO; broken C-C in CC(C)(C)CC(N)O 355.3, O-O in OO 209.5; formed C-O in NC(O)O 423.8, C-O in CC(C)(C)CO 397.2; ΔH 564.8 - 821.0 = -256.2 kJ/mol

COC(C)(Br)OC + Cl → COC(C)(Br)OCCl + [H][H]; broken C-H in COC(C)(Br)OC 411.0, Cl-H in Cl 431.1; formed C-Cl in COC(C)(Br)OCCl 336.3, H-H in [H][H] 435.4; ΔH 842.1 - 771.7 = 70.4 kJ/mol